Bond dissociation enthalpies of C#CC(C)(CN(c1coc(F)n1)C1(C(=C)O)NCCO1)OCCO (computed, isolated molecules, 298.15 K, ±3 kJ/mol)

| bond | radicals formed | bond dissociation enthalpy (kJ/mol) |
| --- | --- | --- |
| C-N | C#CC(C)(C[N]c1coc(F)n1)OCCO + C=C(O)[C]1NCCO1 | 244 |
| C-C | C#C[C](C)OCCO + [CH2]N(c1coc(F)n1)C1(C(=C)O)NCCO1 | 277 |
| C-N | C#CC([CH2])(C)OCCO + C=C(O)C1([N]c2coc(F)n2)NCCO1 | 295 |
| C-O | C#C[C](C)CN(c1coc(F)n1)C1(C(=C)O)NCCO1 + [O]CCO | 302 |
| C-C | C#C[C](CN(c1coc(F)n1)C1(C(=C)O)NCCO1)OCCO + methyl radical, [CH3] | 306 |
| C-C | C#CC(C)(CN(c1coc(F)n1)C1(C(=C)O)NCCO1)O[CH2] + [CH2]O | 357 |
| O-H | C#CC(C)(CN(c1coc(F)n1)C1(C(=C)[O])NCCO1)OCCO + hydrogen atom, [H] | 359 |
| C-O | C#CC(C)([O])CN(c1coc(F)n1)C1(C(=C)O)NCCO1 + [CH2]CO | 362 |
| C-H | C#CC(C)(CN(c1coc(F)n1)C1(C(=C)O)N[CH]CO1)OCCO + hydrogen atom, [H] | 374 |
| C-H | C#CC(C)(CN(c1coc(F)n1)C1(C(=C)O)NC[CH]O1)OCCO + hydrogen atom, [H] | 389 |
| C-C | C#CC(C)(CN([C]1NCCO1)c1coc(F)n1)OCCO + C=[C]O | 392 |
| N-H | C#CC(C)(CN(c1coc(F)n1)C1(C(=C)O)[N]CCO1)OCCO + hydrogen atom, [H] | 397 |
| C-H | C#CC(C)(CN(c1coc(F)n1)C1(C(=C)O)NCCO1)OC[CH]O + hydrogen atom, [H] | 399 |
| C-H | C#CC(C)([CH]N(c1coc(F)n1)C1(C(=C)O)NCCO1)OCCO + hydrogen atom, [H] | 401 |
| C-O | C#CC(C)(CN(c1coc(F)n1)C1(C(=C)O)NCCO1)OC[CH2] + hydroxyl radical, [OH] | 402 |
| C-H | C#CC(C)(CN(c1coc(F)n1)C1(C(=C)O)NCCO1)O[CH]CO + hydrogen atom, [H] | 404 |
| O-H | C#CC(C)(CN(c1coc(F)n1)C1(C(=C)O)NCCO1)OCC[O] + hydrogen atom, [H] | 433 |
| C-H | C#CC([CH2])(CN(c1coc(F)n1)C1(C(=C)O)NCCO1)OCCO + hydrogen atom, [H] | 436 |
| C-N | C#CC(C)(C[N]C1(C(=C)O)NCCO1)OCCO + Fc1n[c]co1 | 437 |
| C-O | C#CC(C)(CN(c1coc(F)n1)C1([C]=C)NCCO1)OCCO + hydroxyl radical, [OH] | 471 |
| C-H | [CH]=C(O)C1(N(CC(C)(C#C)OCCO)c2coc(F)n2)NCCO1 + hydrogen atom, [H] | 484 |
| C-C | [C]#C + C=C(O)C1(N(C[C](C)OCCO)c2coc(F)n2)NCCO1 | 489 |
| C-H | C#CC(C)(CN(c1[c]oc(F)n1)C1(C(=C)O)NCCO1)OCCO + hydrogen atom, [H] | 496 |
| C-F | C#CC(C)(CN(c1co[c]n1)C1(C(=C)O)NCCO1)OCCO + fluorine atom, [F] | 548 |
| C-H | [C]#CC(C)(CN(c1coc(F)n1)C1(C(=C)O)NCCO1)OCCO + hydrogen atom, [H] | 556 |